**Computed proton affinities (isolated molecules, 298.15 K, machine-learned potential, ±0.5 kcal/mol)**

CCCOc1cccc(OC)c1:

ion formed,atom,proton affinity (kcal/mol)
CCC[OH+]c1cccc(OC)c1,O,195.1
CCCOc1cccc([OH+]C)c1,O,190.6

CCN=CCN:

ion formed,atom,proton affinity (kcal/mol)
CC[NH+]=CCN,N,232.3
CCN=CC[NH3+],N,225.3

CN(C)C1CCN(CO)CC1:

ion formed,atom,proton affinity (kcal/mol)
C[NH+](C)C1CCN(CO)CC1,N,234.7
CN(C)C1CC[NH+](CO)CC1,N,229.0

C=CCCC(=O)Cl:

ion formed,atom,proton affinity (kcal/mol)
C=CCCC(=[OH+])Cl,O,186.9

CC(=O)COC(=O)C(N)Cl:

ion formed,atom,proton affinity (kcal/mol)
CC(=O)COC(=O)C([NH3+])Cl,N,210.9
CC(=O)COC(=[OH+])C(N)Cl,O,199.1

CS(=O)CPOc1ccccc1:

ion formed,atom,proton affinity (kcal/mol)
CS(=O)C[PH2+]Oc1ccccc1,P,217.1
CS(=[OH+])CPOc1ccccc1,O,216.4

C=CCOC(=O)NCO:

ion formed,atom,proton affinity (kcal/mol)
C=CCOC(=[OH+])NCO,O,207.6
C=CC[OH+]C(=O)NCO,O,187.9

CS(=O)(=O)CNCCl:

ion formed,atom,proton affinity (kcal/mol)
CS(=O)(=O)C[NH2+]CCl,N,202.4
CS(=O)(=[OH+])CNCCl,O,197.7

CC(=O)c1cc(S)[nH]n1:

ion formed,atom,proton affinity (kcal/mol)
CC(=O)c1cc(S)[nH][nH+]1,N,210.7
CC(=O)c1cc([SH2+])[nH]n1,S,173.0

O=C(CC(F)F)CC(O)[SiH3]:

ion formed,atom,proton affinity (kcal/mol)
OC([SiH3])CC(=[OH+])CC(F)F,O,202.4

O=COCCc1ccncc1:

ion formed,atom,proton affinity (kcal/mol)
O=COCCc1cc[nH+]cc1,N,227.4
[OH+]=COCCc1ccncc1,O,192.4
O=C[OH+]CCc1ccncc1,O,175.2

CC(C)(C)c1cccc(F)c1C(=O)O:

ion formed,atom,proton affinity (kcal/mol)
CC(C)(C)c1cccc(F)c1C(O)=[OH+],O,197.6